Computed torsional energies (gas phase, the rest relaxed at each angle, atoms numbered as in the SMILES, hydrogens last, ±0.1 kcal/mol):

O=Cc1ccc([N+](=O)[O-])cc1:

| C5-C6-N7-O8 angle (degrees) | torsional energy (kcal/mol) |
| --- | --- |
| 0 | 0.0 |
| 60 | 3.3 |
| 120 | 3.3 |
| 180 | 0.0 |
| 240 | 3.3 |
| 300 | 3.3 |

C[S@@](=O)c1ccnc(-c2ccccc2)n1:

| N7-C8-C9-C10 angle (degrees) | torsional energy (kcal/mol) |
| --- | --- |
| 0 | 0.0 |
| 60 | 4.0 |
| 120 | 4.1 |
| 180 | 0.0 |
| 240 | 3.9 |
| 300 | 4.1 |

CC[C@@H](C)F:

| C1-C2-C3-C4 angle (degrees) | torsional energy (kcal/mol) |
| --- | --- |
| 0 | 5.0 |
| 60 | 0.5 |
| 120 | 3.4 |
| 180 | 0.0 |
| 240 | 4.5 |
| 300 | 0.7 |

CC(C)(C)[C@@H]1CCN=N1:

| C1-C2-C5-C6 angle (degrees) | torsional energy (kcal/mol) |
| --- | --- |
| 0 | 6.3 |
| 60 | 0.0 |
| 120 | 6.3 |
| 180 | 0.0 |
| 240 | 6.3 |
| 300 | 0.0 |